## Bond dissociation enthalpy by substituent (computed, isolated molecules, 298.15 K, ±0.02 eV)

substituent	molecule	product	bond dissociation enthalpy (eV)
amino	COc1ccc2cccc(N)c2c1	COc1[c]cc2cccc(N)c2c1 + [H]	4.933
ethyl	CCc1cccc2ccc(OC)cc12	CCc1cccc2c[c]c(OC)cc12 + [H]	4.938
methyl	COc1ccc2cccc(C)c2c1	COc1[c]cc2cccc(C)c2c1 + [H]	4.938
isopropyl	COc1ccc2cccc(C(C)C)c2c1	COc1[c]cc2cccc(C(C)C)c2c1 + [H]	4.938
tert-butyl	COc1ccc2cccc(C(C)(C)C)c2c1	COc1[c]cc2cccc(C(C)(C)C)c2c1 + [H]	4.939
H	COc1ccc2ccccc2c1	COc1[c]cc2ccccc2c1 + [H]	4.940
vinyl	C=Cc1cccc2ccc(OC)cc12	C=Cc1cccc2c[c]c(OC)cc12 + [H]	4.943
cyclopropyl	COc1ccc2cccc(C3CC3)c2c1	COc1[c]cc2cccc(C3CC3)c2c1 + [H]	4.944
dimethylamino	COc1ccc2cccc(N(C)C)c2c1	COc1[c]cc2cccc(N(C)C)c2c1 + [H]	4.945
methoxy	COc1ccc2cccc(OC)c2c1	COc1[c]cc2cccc(OC)c2c1 + [H]	4.948
aminomethyl	COc1ccc2cccc(CN)c2c1	COc1[c]cc2cccc(CN)c2c1 + [H]	4.948
acetoxy	COc1ccc2cccc(OC(C)=O)c2c1	COc1[c]cc2cccc(OC(C)=O)c2c1 + [H]	4.950
acetamido	COc1ccc2cccc(NC(C)=O)c2c1	COc1[c]cc2cccc(NC(C)=O)c2c1 + [H]	4.951
hydroxy	COc1ccc2cccc(O)c2c1	COc1[c]cc2cccc(O)c2c1 + [H]	4.953
fluoro	COc1ccc2cccc(F)c2c1	COc1[c]cc2cccc(F)c2c1 + [H]	4.958
methylthio	COc1ccc2cccc(SC)c2c1	COc1[c]cc2cccc(SC)c2c1 + [H]	4.960
ethynyl	C#Cc1cccc2ccc(OC)cc12	C#Cc1cccc2c[c]c(OC)cc12 + [H]	4.962
mercapto	COc1ccc2cccc(S)c2c1	COc1[c]cc2cccc(S)c2c1 + [H]	4.963
chloro	COc1ccc2cccc(Cl)c2c1	COc1[c]cc2cccc(Cl)c2c1 + [H]	4.965
bromo	COc1ccc2cccc(Br)c2c1	COc1[c]cc2cccc(Br)c2c1 + [H]	4.968
trifluoromethyl	COc1ccc2cccc(C(F)(F)F)c2c1	COc1[c]cc2cccc(C(F)(F)F)c2c1 + [H]	4.970
hydroxymethyl	COc1ccc2cccc(CO)c2c1	COc1[c]cc2cccc(CO)c2c1 + [H]	4.971
carbamoyl	COc1ccc2cccc(C(N)=O)c2c1	COc1[c]cc2cccc(C(N)=O)c2c1 + [H]	4.971
phenyl	COc1ccc2cccc(-c3ccccc3)c2c1	COc1[c]cc2cccc(-c3ccccc3)c2c1 + [H]	4.972
acetyl	COc1ccc2cccc(C(C)=O)c2c1	COc1[c]cc2cccc(C(C)=O)c2c1 + [H]	4.973
formyl	COc1ccc2cccc(C=O)c2c1	COc1[c]cc2cccc(C=O)c2c1 + [H]	4.973
methoxycarbonyl	COC(=O)c1cccc2ccc(OC)cc12	COC(=O)c1cccc2c[c]c(OC)cc12 + [H]	4.974
carboxy	COc1ccc2cccc(C(=O)O)c2c1	COc1[c]cc2cccc(C(=O)O)c2c1 + [H]	4.977
methylsulfonyl	COc1ccc2cccc(S(C)(=O)=O)c2c1	COc1[c]cc2cccc(S(C)(=O)=O)c2c1 + [H]	4.984
cyano	COc1ccc2cccc(C#N)c2c1	COc1[c]cc2cccc(C#N)c2c1 + [H]	4.985
nitro	COc1ccc2cccc([N+](=O)[O-])c2c1	COc1[c]cc2cccc([N+](=O)[O-])c2c1 + [H]	4.987

substituent	molecule	product	bond dissociation enthalpy (eV)
tert-butyl	CC(C)(C)C1C=CCCC1	CC(C)(C)C1[C]=CCCC1 + [H]	4.680
isopropyl	CC(C)C1C=CCCC1	CC(C)C1[C]=CCCC1 + [H]	4.702
silyl	[SiH3]C1C=CCCC1	[SiH3]C1[C]=CCCC1 + [H]	4.708
carbamoyl	NC(=O)C1C=CCCC1	NC(=O)C1[C]=CCCC1 + [H]	4.723
hydroxymethyl	OCC1C=CCCC1	OCC1[C]=CCCC1 + [H]	4.726
2-oxopropyl	CC(=O)CC1C=CCCC1	CC(=O)CC1[C]=CCCC1 + [H]	4.736
H	cyclohexene (C1=CCCCC1)	[C]1=CCCCC1 + [H]	4.737
methoxymethyl	COCC1C=CCCC1	COCC1[C]=CCCC1 + [H]	4.740
2-hydroxyethyl	OCCC1C=CCCC1	OCCC1[C]=CCCC1 + [H]	4.741
ethyl	CCC1C=CCCC1	CCC1[C]=CCCC1 + [H]	4.741
allyl	C=CCC1C=CCCC1	C=CCC1[C]=CCCC1 + [H]	4.744
carboxymethyl	O=C(O)CC1C=CCCC1	O=C(O)CC1[C]=CCCC1 + [H]	4.744
cyclobutyl	C1=CC(C2CCC2)CCC1	[C]1=CCCCC1C1CCC1 + [H]	4.745
benzyl	C1=CC(Cc2ccccc2)CCC1	[C]1=CCCCC1Cc1ccccc1 + [H]	4.745
fluoromethyl	FCC1C=CCCC1	FCC1[C]=CCCC1 + [H]	4.747
propargyl	C#CCC1C=CCCC1	C#CCC1[C]=CCCC1 + [H]	4.748
amino	NC1C=CCCC1	NC1[C]=CCCC1 + [H]	4.749
isopropenyl	C=C(C)C1C=CCCC1	C=C(C)C1[C]=CCCC1 + [H]	4.750
4-aminophenyl	Nc1ccc(C2C=CCCC2)cc1	Nc1ccc(C2[C]=CCCC2)cc1 + [H]	4.757
cyanomethyl	N#CCC1C=CCCC1	N#CCC1[C]=CCCC1 + [H]	4.758
phenoxy	C1=CC(Oc2ccccc2)CCC1	[C]1=CCCCC1Oc1ccccc1 + [H]	4.759
cyclopropyl	C1=CC(C2CC2)CCC1	[C]1=CCCCC1C1CC1 + [H]	4.761
4-fluorophenyl	Fc1ccc(C2C=CCCC2)cc1	Fc1ccc(C2[C]=CCCC2)cc1 + [H]	4.761
4-(trifluoromethyl)phenyl	FC(F)(F)c1ccc(C2C=CCCC2)cc1	FC(F)(F)c1ccc(C2[C]=CCCC2)cc1 + [H]	4.767
2-thienyl	C1=CC(c2cccs2)CCC1	[C]1=CCCCC1c1cccs1 + [H]	4.768
4-pyridyl	C1=CC(c2ccncc2)CCC1	[C]1=CCCCC1c1ccncc1 + [H]	4.768
4-cyanophenyl	N#Cc1ccc(C2C=CCCC2)cc1	N#Cc1ccc(C2[C]=CCCC2)cc1 + [H]	4.769
hydroxy	OC1C=CCCC1	OC1[C]=CCCC1 + [H]	4.769
methoxycarbonyl	COC(=O)C1C=CCCC1	COC(=O)C1[C]=CCCC1 + [H]	4.793
difluoromethyl	FC(F)C1C=CCCC1	FC(F)C1[C]=CCCC1 + [H]	4.795
ethynyl	C#CC1C=CCCC1	C#CC1[C]=CCCC1 + [H]	4.795
carboxy	O=C(O)C1C=CCCC1	O=C(O)C1[C]=CCCC1 + [H]	4.800
methylsulfonyl	CS(=O)(=O)C1C=CCCC1	CS(=O)(=O)C1[C]=CCCC1 + [H]	4.800
mercapto	SC1C=CCCC1	SC1[C]=CCCC1 + [H]	4.801
acetoxy	CC(=O)OC1C=CCCC1	CC(=O)OC1[C]=CCCC1 + [H]	4.808
trifluoromethyl	FC(F)(F)C1C=CCCC1	FC(F)(F)C1[C]=CCCC1 + [H]	4.811
cyano	N#CC1C=CCCC1	N#CC1[C]=CCCC1 + [H]	4.815
bromo	BrC1C=CCCC1	BrC1[C]=CCCC1 + [H]	4.821
trifluoromethoxy	FC(F)(F)OC1C=CCCC1	FC(F)(F)OC1[C]=CCCC1 + [H]	4.827
nitro	O=[N+]([O-])C1C=CCCC1	O=[N+]([O-])C1[C]=CCCC1 + [H]	4.829

substituent	molecule	product	bond dissociation enthalpy (eV)
chloro	N#CCCC(Cl)C(=O)O	N#CCCC(Cl)[C]=O + [OH]	4.692
2-oxopropyl	CC(=O)CC(CCC#N)C(=O)O	CC(=O)CC([C]=O)CCC#N + [OH]	4.707
2-hydroxyethyl	N#CCCC(CCO)C(=O)O	N#CCCC([C]=O)CCO + [OH]	4.726
carboxy	N#CCCC(C(=O)O)C(=O)O	N#CCCC([C]=O)C(=O)O + [OH]	4.776
methylsulfonyl	CS(=O)(=O)C(CCC#N)C(=O)O	CS(=O)(=O)C([C]=O)CCC#N + [OH]	4.776
cyano	N#CCCC(C#N)C(=O)O	N#CCCC([C]=O)C#N + [OH]	4.779
H	N#CCCCC(=O)O	N#CCCC[C]=O + [OH]	4.779